Calculated vibrations (isolated molecules, harmonic)

**CCO[C@@]12C[C@@H](F)[C@@]1(SCC)CN[C@]([C@@H](C)CC(C)C)(P(C)C)C2, C19H37FNOPS**

Vibrational wavenumbers, cm⁻¹: 26, 37, 41, 49, 58, 80, 96, 102, 111, 122, 124, 155, 164, 166, 196, 203, 205, 221, 223, 227, 232, 234, 241, 254, 255, 256, 285, 288, 298, 306, 317, 336, 347, 362, 370, 402, 406, 408, 420, 429, 442, 451, 485, 493, 527, 545, 558, 636, 653, 693, 696, 716, 735, 768, 777, 818, 824, 832, 837, 838, 852, 859, 872, 880, 905, 913, 928, 940, 963, 967, 970, 974, 983, 992, 1003, 1010, 1038, 1048, 1052, 1066, 1072, 1079, 1107, 1109, 1120, 1151, 1163, 1174, 1174, 1180, 1188, 1190, 1199, 1205, 1220, 1250, 1270, 1274, 1277, 1279, 1296, 1302, 1304, 1310, 1313, 1322, 1340, 1348, 1360, 1361, 1375, 1381, 1395, 1401, 1405, 1411, 1415, 1422, 1429, 1463, 1470, 1478, 1479, 1482, 1483, 1485, 1491, 1494, 1495, 1496, 1500, 1502, 1505, 1510, 1510, 1511, 1517, 1521, 1524, 1533, 3003, 3005, 3020, 3022, 3027, 3030, 3031, 3037, 3037, 3042, 3045, 3048, 3052, 3053, 3088, 3091, 3095, 3097, 3097, 3098, 3104, 3108, 3108, 3110, 3111, 3118, 3121, 3123, 3126, 3126, 3129, 3133, 3135, 3140, 3152, 3160, 3557
Zero-point energy: 14.704 eV
Entropy at 298.15 K (vibrations below 60 cm^-1 counted as 60): 752.4 J/(mol K)
Rotational constants (GHz): 0.257, 0.178, 0.142

**CCO[C@@]12C[C@H](F)[C@@]1(SCC)CN[C@]([C@@H](C)CC(C)C)(P(C)C)C2, C19H37FNOPS**

Vibrational wavenumbers, cm⁻¹: 30, 32, 45, 58, 68, 77, 81, 91, 108, 112, 122, 154, 166, 170, 179, 192, 203, 204, 216, 227, 233, 238, 246, 254, 260, 264, 271, 292, 302, 310, 321, 326, 350, 354, 364, 376, 383, 402, 427, 443, 459, 480, 491, 500, 557, 570, 589, 619, 653, 690, 707, 711, 713, 770, 789, 795, 802, 822, 834, 841, 861, 876, 880, 885, 909, 915, 932, 934, 966, 970, 975, 982, 1002, 1004, 1007, 1010, 1048, 1051, 1053, 1063, 1077, 1080, 1093, 1105, 1117, 1135, 1141, 1154, 1168, 1174, 1184, 1188, 1200, 1220, 1225, 1254, 1272, 1276, 1283, 1286, 1299, 1302, 1306, 1315, 1317, 1336, 1340, 1347, 1360, 1364, 1384, 1389, 1399, 1402, 1406, 1414, 1415, 1420, 1430, 1456, 1466, 1477, 1481, 1484, 1490, 1491, 1494, 1496, 1497, 1498, 1501, 1502, 1504, 1510, 1510, 1515, 1520, 1520, 1524, 1536, 3003, 3012, 3015, 3023, 3028, 3031, 3036, 3042, 3047, 3047, 3050, 3058, 3073, 3073, 3092, 3100, 3104, 3105, 3107, 3107, 3110, 3113, 3114, 3114, 3116, 3124, 3126, 3126, 3126, 3130, 3131, 3136, 3141, 3142, 3156, 3170, 3513
Zero-point energy: 14.721 eV
Entropy at 298.15 K (vibrations below 60 cm^-1 counted as 60): 755.8 J/(mol K)
Rotational constants (GHz): 0.272, 0.172, 0.137